Calculated deprotonation enthalpies of CC(C)(C)c1cc(C(N)=O)no1 (isolated molecules, 298.15 K, ±0.02 eV)

ion formed: atom; deprotonation enthalpy (eV)
- CC(C)(C)c1cc(C([NH-])=O)no1: N; 15.442